**Enthalpies of homolysis, calculated (gas phase, 298.15 K, from a machine-learned potential, ±0.5 kcal/mol)**

**C#CCC(CN)CP(C)C**

bond: radicals formed; enthalpy of homolysis (kcal/mol)
- C-C: [C]#C + [CH2]C(CN)CP(C)C; 126.4
- C-C: C#C[CH2] + CP(C)C[CH]CN; 76.4
- C-C: C#CC[CH]CP(C)C + [CH2]N; 81.1
- C-N: C#CCC([CH2])CP(C)C + amino radical, [NH2]; 86.4
- C-C: C#CC[CH]CN + [CH2]P(C)C; 84.8
- C-P: C#CCC([CH2])CN + C[P]C; 73.3
- C-P: C#CCC(CN)C[P]C + methyl radical, [CH3]; 74.2
- C-H: [C]#CCC(CN)CP(C)C + hydrogen atom, [H]; 132.8
- C-H: C#C[CH]C(CN)CP(C)C + hydrogen atom, [H]; 90.0
- C-H: C#CC[C](CN)CP(C)C + hydrogen atom, [H]; 97.0
- C-H: C#CCC([CH]N)CP(C)C + hydrogen atom, [H]; 93.0
- N-H: C#CCC(C[NH])CP(C)C + hydrogen atom, [H]; 99.2
- C-H: C#CCC([CH]P(C)C)CN + hydrogen atom, [H]; 95.5
- C-H: C#CCC(CN)CP([CH2])C + hydrogen atom, [H]; 97.5

**OC1CCNC(F)C1**

- C-O: hydroxyl radical, [OH] + FC1C[CH]CCN1; 92.0
- C-F: OC1C[CH]NCC1 + fluorine atom, [F]; 109.7
- O-H: [O]C1CCNC(F)C1 + hydrogen atom, [H]; 103.1
- C-H: O[C]1CCNC(F)C1 + hydrogen atom, [H]; 90.8
- C-H: OC1[CH]CNC(F)C1 + hydrogen atom, [H]; 97.6
- C-H: OC1C[CH]NC(F)C1 + hydrogen atom, [H]; 92.1
- N-H: OC1CC[N]C(F)C1 + hydrogen atom, [H]; 94.8
- C-H: OC1CCN[C](F)C1 + hydrogen atom, [H]; 94.6
- C-H: OC1[CH]C(F)NCC1 + hydrogen atom, [H]; 96.9

**C=CC(=O)COc1ccccc1**

- C-C: vinyl radical, [CH]=C + O=[C]COc1ccccc1; 96.2
- C-C: C=C[C]=O + [CH2]Oc1ccccc1; 79.6
- C-O: [CH2]C(=O)C=C + phenoxy radical, [O]c1ccccc1; 59.4
- C-O: C=CC(=O)C[O] + phenyl radical, [c]1ccccc1; 101.1
- C-H: [CH]=CC(=O)COc1ccccc1 + hydrogen atom, [H]; 111.1
- C-H: C=[C]C(=O)COc1ccccc1 + hydrogen atom, [H]; 107.2
- C-H: C=CC(=O)[CH]Oc1ccccc1 + hydrogen atom, [H]; 85.6
- C-H: C=CC(=O)COc1[c]cccc1 + hydrogen atom, [H]; 112.8
- C-H: C=CC(=O)COc1c[c]ccc1 + hydrogen atom, [H]; 112.7
- C-H: C=CC(=O)COc1cc[c]cc1 + hydrogen atom, [H]; 113.8

**C=CCCC(C)C(=O)O**

- C-C: vinyl radical, [CH]=C + [CH2]CC(C)C(=O)O; 100.8
- C-C: allyl radical, [CH2]C=C + [CH2]C(C)C(=O)O; 75.6
- C-C: [CH2]CC=C + C[CH]C(=O)O; 82.4
- C-C: C=CCC[CH]C(=O)O + methyl radical, [CH3]; 83.2
- C-C: C=CCC[CH]C + O=[C]O; 91.6
- C-O: C=CCCC(C)[C]=O + hydroxyl radical, [OH]; 109.3
- C-H: [CH]=CCCC(C)C(=O)O + hydrogen atom, [H]; 111.5
- C-H: C=[C]CCC(C)C(=O)O + hydrogen atom, [H]; 108.2
- C-H: C=C[CH]CC(C)C(=O)O + hydrogen atom, [H]; 86.2
- C-H: C=CC[CH]C(C)C(=O)O + hydrogen atom, [H]; 100.1
- C-H: C=CCC[C](C)C(=O)O + hydrogen atom, [H]; 90.7
- C-H: [CH2]C(CCC=C)C(=O)O + hydrogen atom, [H]; 103.1
- O-H: C=CCCC(C)C([O])=O + hydrogen atom, [H]; 109.2

**C=CC(OC=Cc1ccco1)c1ccco1**

- C-C: vinyl radical, [CH]=C + [CH](OC=Cc1ccco1)c1ccco1; 85.8
- C-O: C=C[CH]c1ccco1 + [O]C=Cc1ccco1; 27.9
- C-O: C=CC([O])c1ccco1 + [CH]=Cc1ccco1; 103.0
- C-C: [CH]=COC(C=C)c1ccco1 + [c]1ccco1; 129.1
- C-C: C=C[CH]OC=Cc1ccco1 + [c]1ccco1; 93.5
- C-H: [CH]=CC(OC=Cc1ccco1)c1ccco1 + hydrogen atom, [H]; 111.6
- C-H: C=[C]C(OC=Cc1ccco1)c1ccco1 + hydrogen atom, [H]; 110.5
- C-H: C=C[C](OC=Cc1ccco1)c1ccco1 + hydrogen atom, [H]; 74.9
- C-H: C=CC(O[C]=Cc1ccco1)c1ccco1 + hydrogen atom, [H]; 109.8
- C-H: C=CC(OC=[C]c1ccco1)c1ccco1 + hydrogen atom, [H]; 103.8
- C-H: C=CC(OC=Cc1[c]cco1)c1ccco1 + hydrogen atom, [H]; 120.0
- C-H: C=CC(OC=Cc1c[c]co1)c1ccco1 + hydrogen atom, [H]; 119.6
- C-H: C=CC(OC=Cc1cc[c]o1)c1ccco1 + hydrogen atom, [H]; 119.7
- C-H: C=CC(OC=Cc1ccco1)c1[c]cco1 + hydrogen atom, [H]; 120.4
- C-H: C=CC(OC=Cc1ccco1)c1c[c]co1 + hydrogen atom, [H]; 120.0
- C-H: C=CC(OC=Cc1ccco1)c1cc[c]o1 + hydrogen atom, [H]; 119.8

**O=[N+]([O-])c1cccnc1S**

- C-S: O=[N+]([O-])c1[c]nccc1 + sulfanyl radical, [SH]; 85.4
- C-H: O=[N+]([O-])c1[c]ccnc1S + hydrogen atom, [H]; 115.1
- C-H: O=[N+]([O-])c1c[c]cnc1S + hydrogen atom, [H]; 114.9
- C-H: O=[N+]([O-])c1cc[c]nc1S + hydrogen atom, [H]; 108.1
- S-H: O=[N+]([O-])c1cccnc1[S] + hydrogen atom, [H]; 86.3
- C-N: O=[N+][O-] + Sc1[c]cccn1; 70.5